# Bond dissociation enthalpies, calculated (gas phase, 298.15 K, some bonds left out, from a machine-learned potential, ±2 kJ/mol)

## Fc1ccccc1C(F)F

| bond | radicals formed | bond dissociation enthalpy (kJ/mol) |
| --- | --- | --- |
| C-F | [F] + FC(F)c1[c]cccc1 | 526 |
| C-H | Fc1[c]cccc1C(F)F + [H] | 484 |
| C-H | Fc1ccc[c]c1C(F)F + [H] | 479 |
| C-H | Fc1cc[c]cc1C(F)F + [H] | 477 |
| C-H | Fc1c[c]ccc1C(F)F + [H] | 474 |
| C-F | F[CH]c1ccccc1F + [F] | 448 |
| C-C | Fc1[c]cccc1 + F[CH]F | 448 |
| C-H | F[C](F)c1ccccc1F + [H] | 401 |

## O=CCC=CC(=O)CC=O

| bond | radicals formed | bond dissociation enthalpy (kJ/mol) |
| --- | --- | --- |
| C-H | O=CCC=[C]C(=O)CC=O + [H] | 458 |
| C-H | O=CC[C]=CC(=O)CC=O + [H] | 457 |
| C-C | [CH]=CCC=O + O=[C]CC=O | 408 |
| C-C | [CH2]C=O + [CH]=CC(=O)CC=O | 394 |
| C-H | O=C[CH]C(=O)C=CCC=O + [H] | 378 |
| C-H | O=[C]CC(=O)C=CCC=O + [H] | 375 |
| C-H | O=[C]CC=CC(=O)CC=O + [H] | 375 |
| C-H | O=C[CH]C=CC(=O)CC=O + [H] | 336 |
| C-C | [CH2]C(=O)C=CCC=O + [CH]=O | 321 |
| C-C | O=[C]C=CCC=O + [CH2]C=O | 317 |
| C-C | [CH]=O + [CH2]C=CC(=O)CC=O | 274 |

## Oc1ccns1

| bond | radicals formed | bond dissociation enthalpy (kJ/mol) |
| --- | --- | --- |
| C-H | Oc1[c]cns1 + [H] | 489 |
| C-O | [OH] + [c]1ccns1 | 464 |
| C-H | Oc1c[c]ns1 + [H] | 459 |
| O-H | [O]c1ccns1 + [H] | 332 |

## COC(C)O[N+](=O)[O-]

| bond | radicals formed | bond dissociation enthalpy (kJ/mol) |
| --- | --- | --- |
| C-H | [CH2]C(OC)O[N+](=O)[O-] + [H] | 435 |
| C-H | [CH2]OC(C)O[N+](=O)[O-] + [H] | 410 |
| C-O | C[CH]OC + [O][N+](=O)[O-] | 352 |
| C-O | [CH3] + CC([O])O[N+](=O)[O-] | 351 |
| N-O | COC(C)[O] + O=[N+][O-] | 162 |

## C#Cc1ccc(C(F)(F)F)cn1

| bond | radicals formed | bond dissociation enthalpy (kJ/mol) |
| --- | --- | --- |
| C-H | [C]#Cc1ccc(C(F)(F)F)cn1 + [H] | 560 |
| C-C | [C]#C + FC(F)(F)c1cc[c]nc1 | 557 |
| C-F | C#Cc1ccc([C](F)F)cn1 + [F] | 491 |
| C-H | C#Cc1[c]cc(C(F)(F)F)cn1 + [H] | 479 |
| C-H | C#Cc1c[c]c(C(F)(F)F)cn1 + [H] | 476 |
| C-C | C#Cc1cc[c]cn1 + F[C](F)F | 459 |
| C-H | C#Cc1ccc(C(F)(F)F)[c]n1 + [H] | 452 |

## O=C(O)N(F)Br

| bond | radicals formed | bond dissociation enthalpy (kJ/mol) |
| --- | --- | --- |
| O-H | [O]C(=O)N(F)Br + [H] | 462 |
| C-O | O=[C]N(F)Br + [OH] | 442 |
| C-N | O=[C]O + F[N]Br | 268 |
| F-N | O=C(O)[N]Br + [F] | 244 |
| Br-N | O=C(O)[N]F + [Br] | 158 |

## Cc1cccc(C(=O)OCCO)c1

| bond | radicals formed | bond dissociation enthalpy (kJ/mol) |
| --- | --- | --- |
| C-H | Cc1cc[c]c(C(=O)OCCO)c1 + [H] | 477 |
| C-H | Cc1[c]c(C(=O)OCCO)ccc1 + [H] | 475 |
| C-H | Cc1c[c]cc(C(=O)OCCO)c1 + [H] | 472 |
| C-H | Cc1[c]ccc(C(=O)OCCO)c1 + [H] | 471 |
| C-C | Cc1c[c]ccc1 + O=[C]OCCO | 452 |
| O-H | Cc1cccc(C(=O)OCC[O])c1 + [H] | 447 |
| C-C | [CH3] + O=C(OCCO)c1c[c]ccc1 | 434 |
| C-O | Cc1cccc([C]=O)c1 + [O]CCO | 420 |
| C-H | Cc1cccc(C(=O)O[CH]CO)c1 + [H] | 415 |
| C-O | [CH2]COC(=O)c1cccc(C)c1 + [OH] | 401 |
| C-H | Cc1cccc(C(=O)OC[CH]O)c1 + [H] | 382 |
| C-O | Cc1cccc(C([O])=O)c1 + [CH2]CO | 378 |
| C-H | [CH2]c1cccc(C(=O)OCCO)c1 + [H] | 377 |
| C-C | [CH2]OC(=O)c1cccc(C)c1 + [CH2]O | 365 |

## C[Si](C)(C)CC(=O)C(=O)O

| bond | radicals formed | bond dissociation enthalpy (kJ/mol) |
| --- | --- | --- |
| C-O | C[Si](C)(C)CC(=O)[C]=O + [OH] | 455 |
| C-H | [CH2][Si](C)(C)CC(=O)C(=O)O + [H] | 425 |
| C-H | C[Si](C)(C)[CH]C(=O)C(=O)O + [H] | 397 |
| C-Si | [CH3] + C[Si](C)CC(=O)C(=O)O | 388 |
| C-C | [CH2][Si](C)(C)C + O=[C]C(=O)O | 380 |
| C-Si | C[Si](C)C + [CH2]C(=O)C(=O)O | 370 |
| C-C | C[Si](C)(C)C[C]=O + O=[C]O | 345 |